# Bond strengths (calculated, gas phase, 298.15 K, ±0.02 eV)

## CP(C)c1nccc(S)n1

bond: radicals formed; bond dissociation enthalpy (eV)
- C-P: [CH3] + C[P]c1nccc(S)n1; 3.146
- C-P: C[P]C + Sc1ccn[c]n1; 3.589
- C-S: CP(C)c1n[c]ccn1 + [SH]; 3.680
- S-H: CP(C)c1nccc([S])n1 + [H]; 3.863
- C-H: [CH2]P(C)c1nccc(S)n1 + [H]; 4.242
- C-H: CP(C)c1n[c]cc(S)n1 + [H]; 4.626
- C-H: CP(C)c1nc[c]c(S)n1 + [H]; 4.970

## CN(C)CC(=O)NCC#N

- C-N: [CH3] + C[N]CC(=O)NCC#N; 3.406
- C-N: C[N]C + [CH2]C(=O)NCC#N; 3.426
- C-C: [CH2]N(C)C + N#CCN[C]=O; 3.636
- C-H: CN(C)CC(=O)N[CH]C#N + [H]; 3.659
- C-H: CN(C)[CH]C(=O)NCC#N + [H]; 3.873
- C-N: CN(C)CC([NH])=O + [CH2]C#N; 3.888
- C-H: [CH2]N(C)CC(=O)NCC#N + [H]; 4.078
- C-N: CN(C)C[C]=O + N#CC[NH]; 4.278
- C-C: [CH2]NC(=O)CN(C)C + [C]#N; 4.788
- N-H: CN(C)CC(=O)[N]CC#N + [H]; 4.880